Proton affinities (computed, gas phase, 298.15 K, machine-learned potential, ±2 kJ/mol)

CC(C)c1c[nH]c2cc(CN)ccc12:

ion formed,atom,proton affinity (kJ/mol)
CC(C)c1c[nH]c2cc(C[NH3+])ccc12,N,948

CC(C)c1c[nH]c2cc(N)ccc12:

ion formed,atom,proton affinity (kJ/mol)
CC(C)c1c[nH]c2cc([NH3+])ccc12,N,912

CC(C)c1c[nH]c2cc(S(C)(=O)=O)ccc12:

ion formed,atom,proton affinity (kJ/mol)
CC(C)c1c[nH]c2cc(S(C)(=O)=[OH+])ccc12,O,859

CC(C)c1c[nH]c2cc(S)ccc12:

ion formed,atom,proton affinity (kJ/mol)
CC(C)c1c[nH]c2cc([SH2+])ccc12,S,832

CC(C)c1ccc2c(C(N)=O)c[nH]c2c1:

ion formed,atom,proton affinity (kJ/mol)
CC(C)c1ccc2c(C(N)=[OH+])c[nH]c2c1,O,933